Calculated enthalpies of homolysis (isolated molecules, 298.15 K, some bonds left out, ±2 kJ/mol)

CC(=O)NCC(C)Br:

bond: radicals formed, enthalpy of homolysis (kJ/mol)
N-H: CC(=O)[N]CC(C)Br + [H], 456
C-H: [CH2]C(Br)CNC(C)=O + [H], 419
C-H: [CH2]C(=O)NCC(C)Br + [H], 412
C-H: C[C](Br)CNC(C)=O + [H], 412
C-N: C[C]=O + CC(Br)C[NH], 408
C-N: CC([NH])=O + [CH2]C(C)Br, 398
C-C: CC(=O)NC[CH]Br + [CH3], 384
C-H: CC(=O)N[CH]C(C)Br + [H], 382
C-C: [CH3] + CC(Br)CN[C]=O, 373
C-C: [CH2]NC(C)=O + C[CH]Br, 353
C-Br: C[CH]CNC(C)=O + [Br], 306

CC(CC#N)C(F)(F)F:

C-F: CC(CC#N)[C](F)F + [F], 533
C-C: [CH2]C(C)C(F)(F)F + [C]#N, 504
C-H: [CH2]C(CC#N)C(F)(F)F + [H], 432
C-H: C[C](CC#N)C(F)(F)F + [H], 421
C-C: C[CH]CC#N + F[C](F)F, 417
C-H: CC([CH]C#N)C(F)(F)F + [H], 394
C-C: [CH3] + N#CC[CH]C(F)(F)F, 393
C-C: C[CH]C(F)(F)F + [CH2]C#N, 346

O=C(C=CO)COc1ccccc1:

C-O: [CH]=CC(=O)COc1ccccc1 + [OH], 504
C-H: O=C([C]=CO)COc1ccccc1 + [H], 492
C-H: O=C(C=CO)COc1cc[c]cc1 + [H], 476
C-H: O=C(C=CO)COc1[c]cccc1 + [H], 472
C-H: O=C(C=CO)COc1c[c]ccc1 + [H], 472
C-C: O=[C]COc1ccccc1 + [CH]=CO, 456
C-O: [O]CC(=O)C=CO + [c]1ccccc1, 426
O-H: [O]C=CC(=O)COc1ccccc1 + [H], 396
C-H: O=C([CH]Oc1ccccc1)C=CO + [H], 361
C-C: O=[C]C=CO + [CH2]Oc1ccccc1, 354
C-O: [CH2]C(=O)C=CO + [O]c1ccccc1, 248

C#CCC(=O)NCCc1ccccc1:

C-H: [C]#CCC(=O)NCCc1ccccc1 + [H], 559
C-C: [C]#C + [CH2]C(=O)NCCc1ccccc1, 511
C-H: C#CCC(=O)NCCc1cc[c]cc1 + [H], 472
C-H: C#CCC(=O)NCCc1[c]cccc1 + [H], 471
C-H: C#CCC(=O)NCCc1c[c]ccc1 + [H], 471
N-H: C#CCC(=O)[N]CCc1ccccc1 + [H], 465
C-C: C#CCC(=O)NC[CH2] + [c]1ccccc1, 438
C-N: C#CC[C]=O + [NH]CCc1ccccc1, 423
C-N: C#CCC([NH])=O + [CH2]Cc1ccccc1, 422
C-H: C#CCC(=O)N[CH]Cc1ccccc1 + [H], 409
C-H: C#CCC(=O)NC[CH]c1ccccc1 + [H], 380
C-H: C#C[CH]C(=O)NCCc1ccccc1 + [H], 363
C-C: C#C[CH2] + O=[C]NCCc1ccccc1, 325
C-C: C#CCC(=O)N[CH2] + [CH2]c1ccccc1, 304

CS(=O)C1C(=O)NC1OC(F)(F)F:

C-F: CS(=O)C1C(=O)NC1O[C](F)F + [F], 543
N-H: CS(=O)C1C(=O)[N]C1OC(F)(F)F + [H], 465
C-H: [CH2]S(=O)C1C(=O)NC1OC(F)(F)F + [H], 430
C-O: CS(=O)C1C(=O)NC1[O] + F[C](F)F, 427
C-H: CS(=O)C1[C](OC(F)(F)F)NC1=O + [H], 426
C-H: CS(=O)[C]1C(=O)NC1OC(F)(F)F + [H], 424
C-O: CS(=O)C1[CH]NC1=O + [O]C(F)(F)F, 419
C-S: [CH3] + O=[S]C1C(=O)NC1OC(F)(F)F, 235
C-S: C[S]=O + O=C1[CH]C(OC(F)(F)F)N1, 230

CC(=O)OCC(=N)CN:

N-H: CC(=O)OCC(=N)C[NH] + [H], 419
C-O: C[C]=O + N=C(CN)C[O], 416
C-H: [CH2]C(=O)OCC(=N)CN + [H], 412
C-C: [CH3] + N=C(CN)CO[C]=O, 399
N-H: CC(=O)OCC(=[N])CN + [H], 389
C-H: CC(=O)O[CH]C(=N)CN + [H], 370
C-C: [CH2]OC(C)=O + N=[C]CN, 364
C-C: CC(=O)OC[C]=N + [CH2]N, 346
C-O: CC([O])=O + [CH2]C(=N)CN, 330
C-N: [CH2]C(=N)COC(C)=O + [NH2], 326
C-H: CC(=O)OCC(=N)[CH]N + [H], 325